Calculated bond strengths (gas phase, 298.15 K, some bonds left out, machine-learned potential, ±0.5 kcal/mol)

C=C(C)C(CNC(C)=O)(OC)OC:

bond	radicals formed	bond dissociation enthalpy (kcal/mol)
C-C	C=C(C)[C](OC)OC + [CH2]NC(C)=O	71.6
C-O	C=C(C)[C](CNC(C)=O)OC + methoxy radical, C[O]	77.6
C-O	C=C(C)C([O])(CNC(C)=O)OC + methyl radical, [CH3]	83.3
C-C	C=C(C)C(CN[C]=O)(OC)OC + methyl radical, [CH3]	87.8
C-H	[CH2]C(=C)C(CNC(C)=O)(OC)OC + hydrogen atom, [H]	88.4
C-H	C=C(C)C([CH]NC(C)=O)(OC)OC + hydrogen atom, [H]	91.7
C-C	C=[C]C + CO[C](CNC(C)=O)OC	93.9
C-N	[CH2]C(OC)(OC)C(=C)C + CC([NH])=O	97.0
C-N	C=C(C)C(C[NH])(OC)OC + acetyl radical, C[C]=O	97.0
C-H	[CH2]C(=O)NCC(OC)(OC)C(=C)C + hydrogen atom, [H]	98.0
C-C	C=[C]C(CNC(C)=O)(OC)OC + methyl radical, [CH3]	101.3
N-H	C=C(C)C(C[N]C(C)=O)(OC)OC + hydrogen atom, [H]	108.1
C-H	[CH]=C(C)C(CNC(C)=O)(OC)OC + hydrogen atom, [H]	112.1

NCc1cccc(NCS)c1:

bond	radicals formed	bond dissociation enthalpy (kcal/mol)
C-S	[CH2]Nc1cccc(CN)c1 + sulfanyl radical, [SH]	67.3
C-N	[NH]c1cccc(CN)c1 + [CH2]S	68.3
C-N	amino radical, [NH2] + [CH2]c1cccc(NCS)c1	73.9
C-H	N[CH]c1cccc(NCS)c1 + hydrogen atom, [H]	80.4
S-H	NCc1cccc(NC[S])c1 + hydrogen atom, [H]	88.0
C-H	NCc1cccc(N[CH]S)c1 + hydrogen atom, [H]	89.6
N-H	NCc1cccc([N]CS)c1 + hydrogen atom, [H]	90.2
C-C	[CH2]N + SCNc1c[c]ccc1	95.6
N-H	[NH]Cc1cccc(NCS)c1 + hydrogen atom, [H]	100.7
C-N	NCc1c[c]ccc1 + [NH]CS	101.4
C-H	NCc1[c]c(NCS)ccc1 + hydrogen atom, [H]	112.5
C-H	NCc1c[c]cc(NCS)c1 + hydrogen atom, [H]	112.5
C-H	NCc1cc[c]c(NCS)c1 + hydrogen atom, [H]	112.5
C-H	NCc1[c]ccc(NCS)c1 + hydrogen atom, [H]	113.7